**Conformers (calculated, isolated molecules, atoms numbered as in the SMILES, hydrogens last, ±0.4 kJ/mol)**

Nc1ccc([C@@H]2C[N@@]2Cc2ccccc2)cc1

conformer: shape, energy above the lowest (kJ/mol)
1: H18-N1-C2-C3 -155°; C4-C5-C6-C7 -127°; C7-N8-C9-C10 153°; N8-C9-C10-C11 -136°, 0.00
2: H18-N1-C2-C3 -27°; C4-C5-C6-C7 50°; C7-N8-C9-C10 151°; N8-C9-C10-C11 54°, 0.51
3: H18-N1-C2-C3 28°; C4-C5-C6-C7 -127°; C7-N8-C9-C10 -84°; N8-C9-C10-C11 118°, 0.84
4: H18-N1-C2-C3 156°; C4-C5-C6-C7 -79°; C7-N8-C9-C10 155°; N8-C9-C10-C11 62°, 3.55
5: H18-N1-C2-C3 156°; C4-C5-C6-C7 -61°; C7-N8-C9-C10 155°; N8-C9-C10-C11 48°, 4.33

Nc1ccc([C@@H]2C[N@]2Cc2ccccc2)cc1

1: H18-N1-C2-C3 156°; C4-C5-C6-C7 158°; C7-N8-C9-C10 -154°; N8-C9-C10-C11 143°, 0.00
2: H18-N1-C2-C3 -156°; C4-C5-C6-C7 163°; C7-N8-C9-C10 -150°; N8-C9-C10-C11 139°, 0.29